Computed acidities (gas phase, 298.15 K, ±2 kJ/mol)

CC(=O)c1cc2cccc(C#N)c2[nH]1:

ion formed	atom	deprotonation enthalpy (kJ/mol)
CC(=O)c1cc2cccc(C#N)c2[n-]1	N	1388.8
[CH2-]C(=O)c1cc2cccc(C#N)c2[nH]1	C	1463.0

CSCC(=O)c1cccc(C(F)(F)F)c1:

ion formed	atom	deprotonation enthalpy (kJ/mol)
CS[CH-]C(=O)c1cccc(C(F)(F)F)c1	C	1444.0

Cc1ccc(C(=O)Cc2ccncc2)cc1:

ion formed	atom	deprotonation enthalpy (kJ/mol)
Cc1ccc(C(=O)[CH-]c2ccncc2)cc1	C	1416.7

CC(S)CN:

ion formed	atom	deprotonation enthalpy (kJ/mol)
CC([S-])CN	S	1458.1

C#Cc1cccc(CCN(C)C)c1:

ion formed	atom	deprotonation enthalpy (kJ/mol)
[C-]#Cc1cccc(CCN(C)C)c1	C	1551.4